Conformers (calculated, isolated molecules, atoms numbered as in the SMILES, hydrogens last, ±0.1 kcal/mol)

O=[N+]([O-])c1nc(F)oc1N(CO)O/C=N/O:

{"conformer": "1", "shape": "O1-N2-C4-N5 176°; O8-C9-N10-C11 178°; C9-N10-C11-O12 74°; N10-C11-O12-H19 -83°; C9-N10-O13-C14 117°; hydrogen bond O12-H···O1 1.96 Å", "relative_energy_kcal_per_mol": 0.00}
{"conformer": "2", "shape": "O1-N2-C4-N5 -176°; O8-C9-N10-C11 119°; C9-N10-C11-O12 134°; N10-C11-O12-H19 -67°; C9-N10-O13-C14 -80°", "relative_energy_kcal_per_mol": 0.43}
{"conformer": "3", "shape": "O1-N2-C4-N5 -13°; O8-C9-N10-C11 10°; C9-N10-C11-O12 63°; N10-C11-O12-H19 71°; C9-N10-O13-C14 134°", "relative_energy_kcal_per_mol": 1.59}
{"conformer": "4", "shape": "O1-N2-C4-N5 -1°; O8-C9-N10-C11 -16°; C9-N10-C11-O12 -115°; N10-C11-O12-H19 -52°; C9-N10-O13-C14 138°; hydrogen bond O12-H···N15 2.08 Å", "relative_energy_kcal_per_mol": 1.88}

O=[N+]([O-])c1nc(F)oc1N(CO)O/C=N\O:

{"conformer": "1", "shape": "O1-N2-C4-N5 172°; O8-C9-N10-C11 1°; C9-N10-C11-O12 65°; N10-C11-O12-H19 66°; C9-N10-O13-C14 132°", "relative_energy_kcal_per_mol": 0.00}
{"conformer": "2", "shape": "O1-N2-C4-N5 -4°; O8-C9-N10-C11 -177°; C9-N10-C11-O12 68°; N10-C11-O12-H19 -86°; C9-N10-O13-C14 112°; hydrogen bond O12-H···O3 1.95 Å", "relative_energy_kcal_per_mol": 0.49}
{"conformer": "3", "shape": "O1-N2-C4-N5 -166°; O8-C9-N10-C11 -39°; C9-N10-C11-O12 -166°; N10-C11-O12-H19 64°; C9-N10-O13-C14 119°", "relative_energy_kcal_per_mol": 1.36}
{"conformer": "4", "shape": "O1-N2-C4-N5 -11°; O8-C9-N10-C11 158°; C9-N10-C11-O12 -158°; N10-C11-O12-H19 -90°; C9-N10-O13-C14 116°", "relative_energy_kcal_per_mol": 1.60}
{"conformer": "5", "shape": "O1-N2-C4-N5 175°; O8-C9-N10-C11 180°; C9-N10-C11-O12 72°; N10-C11-O12-H19 -85°; C9-N10-O13-C14 118°; hydrogen bond O12-H···O1 1.94 Å", "relative_energy_kcal_per_mol": 2.96}

COCCCCCCN:

{"conformer": "1", "shape": "C1-O2-C3-C4 -179°; O2-C3-C4-C5 63°; C3-C4-C5-C6 179°; C4-C5-C6-C7 179°; C5-C6-C7-C8 180°", "relative_energy_kcal_per_mol": 0.00}
{"conformer": "2", "shape": "C1-O2-C3-C4 -179°; O2-C3-C4-C5 -49°; C3-C4-C5-C6 -57°; C4-C5-C6-C7 173°; C5-C6-C7-C8 -58°", "relative_energy_kcal_per_mol": 0.10}
{"conformer": "3", "shape": "C1-O2-C3-C4 180°; O2-C3-C4-C5 57°; C3-C4-C5-C6 56°; C4-C5-C6-C7 59°; C5-C6-C7-C8 174°", "relative_energy_kcal_per_mol": 0.62}
{"conformer": "4", "shape": "C1-O2-C3-C4 -179°; O2-C3-C4-C5 -57°; C3-C4-C5-C6 -60°; C4-C5-C6-C7 -171°; C5-C6-C7-C8 -63°", "relative_energy_kcal_per_mol": 0.82}
{"conformer": "5", "shape": "C1-O2-C3-C4 179°; O2-C3-C4-C5 -63°; C3-C4-C5-C6 176°; C4-C5-C6-C7 60°; C5-C6-C7-C8 56°", "relative_energy_kcal_per_mol": 0.89}

CN[C@@H](Cc1cnoc1CCO)P(C)C:

{"conformer": "1", "shape": "C1-N2-C3-C4 102°; N2-C3-C4-C5 -57°; C3-C4-C5-C6 -70°; O8-C9-C10-C11 151°; C9-C10-C11-O12 -61°; hydrogen bond O12-H···N2 1.85 Å", "relative_energy_kcal_per_mol": 0.00}
{"conformer": "2", "shape": "C1-N2-C3-C4 -56°; N2-C3-C4-C5 -58°; C3-C4-C5-C6 92°; O8-C9-C10-C11 81°; C9-C10-C11-O12 63°", "relative_energy_kcal_per_mol": 2.94}
{"conformer": "3", "shape": "C1-N2-C3-C4 159°; N2-C3-C4-C5 -61°; C3-C4-C5-C6 -68°; O8-C9-C10-C11 121°; C9-C10-C11-O12 -58°", "relative_energy_kcal_per_mol": 3.03}
{"conformer": "4", "shape": "C1-N2-C3-C4 78°; N2-C3-C4-C5 68°; C3-C4-C5-C6 -68°; O8-C9-C10-C11 -77°; C9-C10-C11-O12 -180°", "relative_energy_kcal_per_mol": 3.22}
{"conformer": "5", "shape": "C1-N2-C3-C4 66°; N2-C3-C4-C5 52°; C3-C4-C5-C6 67°; O8-C9-C10-C11 60°; C9-C10-C11-O12 178°", "relative_energy_kcal_per_mol": 3.41}

CC(C)(C)[C@@H]1CCNCN1:

{"conformer": "1", "shape": "C1-C2-C5-C6 61°; C2 on C5 equatorial", "relative_energy_kcal_per_mol": 0.00}
{"conformer": "2", "shape": "C1-C2-C5-C6 -65°", "relative_energy_kcal_per_mol": 5.05}
{"conformer": "3", "shape": "C1-C2-C5-C6 179°; C2 on C5 axial", "relative_energy_kcal_per_mol": 5.45}
{"conformer": "4", "shape": "C1-C2-C5-C6 -172°", "relative_energy_kcal_per_mol": 6.95}
{"conformer": "5", "shape": "C1-C2-C5-C6 56°", "relative_energy_kcal_per_mol": 7.17}

O/N=C/C(F)(F)c1[nH]c(Br)nc1F:

{"conformer": "1", "shape": "H14-O1-N2-C3 178°; N2-C3-C4-F5 137°; C3-C4-C7-N8 -132°", "relative_energy_kcal_per_mol": 0.00}
{"conformer": "2", "shape": "H14-O1-N2-C3 179°; N2-C3-C4-F5 137°; C3-C4-C7-N8 -26°; hydrogen bond N8-H···N2 2.17 Å", "relative_energy_kcal_per_mol": 0.12}
{"conformer": "3", "shape": "H14-O1-N2-C3 -180°; N2-C3-C4-F5 -10°; C3-C4-C7-N8 -168°", "relative_energy_kcal_per_mol": 1.03}
{"conformer": "4", "shape": "H14-O1-N2-C3 -179°; N2-C3-C4-F5 -13°; C3-C4-C7-N8 -106°", "relative_energy_kcal_per_mol": 1.73}